**Computed isomers (isolated molecules, 298.15 K)**

C11H13NO3 (±1 kJ/mol):

isomer: ΔH relative to the lowest isomer listed (kJ/mol)
Cc1cc(CCO/C=N\O)ccc1C=O: 6
Cc1cc(CCO/C=N/O)ccc1C=O: 0

C13H23N3 (±1.1 kJ/mol):

CC(C)[C@@H]1CCCC[C@@H]1[C@H](C)c1cn[nH]n1: 18
CC(C)[C@@H]1CCCC[C@@H]1[C@@H](C)c1cn[nH]n1: 16
CC(C)[C@@H]1CCCC[C@H]1[C@H](C)c1cn[nH]n1: 0
CC(C)[C@@H]1CCCC[C@H]1[C@@H](C)c1cn[nH]n1: 0

C11H20O (±0.9 kJ/mol):

C[C@@]12CCCCC[C@H]1COCC2: 4
C[C@@]12CCCCC[C@@H]1COCC2: 0

C10H10N2O (±2 kJ/mol):

C#Cc1cccc(C(=O)NCN)c1: 182
NC(=O)CC#Cc1ccc(N)cc1: 137
CO[C@@H]1Cc2ccc(C#N)nc2C1: 136
Oc1cc(Cc2ccccc2)[nH]n1: 103
OCc1c[nH]c(-c2ccccc2)n1: 60
CC(=O)c1nc2ccc(C)cc2[nH]1: 0

C12H13NO4 (±1.1 kJ/mol):

COc1ccc(/C=N\C(=O)CCC(=O)O)cc1: 15
COc1ccc(/C=N/C(=O)CCC(=O)O)cc1: 0

C12H13FN5PS3 (±1.3 kJ/mol):

CP(C)N1[C@@H](C#N)S[C@H](Sc2nc(F)ns2)[C@H]2[C@@H](C#N)C[C@@H]21: 21
CP(C)N1[C@@H]2C[C@@H](C#N)[C@@H]2[C@H](Sc2nc(F)ns2)S[C@@H]1C#N: 14
CP(C)N1[C@@H](C#N)S[C@H](Sc2nc(F)ns2)[C@H]2[C@H](C#N)C[C@@H]21: 14
CP(C)N1[C@@H](C#N)S[C@H](Sc2nc(F)ns2)[C@@H]2[C@@H](C#N)C[C@@H]21: 0